Computed tautomers (gas phase, 298.15 K, from a machine-learned potential, ±0.02 eV)

| tautomer A | tautomer B | ΔH (A to B) (eV) | ΔG (A to B) (eV) |
| --- | --- | --- | --- |
| C#Cc1ncc(F)[nH]1 | C#Cc1nc(F)c[nH]1 | -0.199 | -0.194 |
| C#Cc1ncc(N(C)C)[nH]1 | C#Cc1nc(N(C)C)c[nH]1 | -0.125 | -0.124 |
| C#Cc1ncc(NC(=C)O)[nH]1 | C#Cc1nc(NC(C)=O)c[nH]1 | -1.262 | -1.273 |
| C#Cc1nc(NC(=C)O)c[nH]1 | C#Cc1nc(NC(C)=O)c[nH]1 | -1.126 | -1.156 |
| C#Cc1nc(N=C(C)O)c[nH]1 | C#Cc1nc(NC(C)=O)c[nH]1 | -0.273 | -0.314 |
| C#Cc1ncc(N=C(C)O)[nH]1 | C#Cc1nc(NC(C)=O)c[nH]1 | -0.583 | -0.611 |
| C#CC1=NCC(O)=N1 | C#Cc1nc(O)c[nH]1 | -0.363 | -0.366 |
| C#Cc1ncc(O)[nH]1 | C#Cc1nc(O)c[nH]1 | -0.212 | -0.199 |
| C#CC1=NC(=O)CN1 | C#Cc1nc(O)c[nH]1 | -0.121 | -0.107 |
| C#CC1=NCC(=O)N1 | C#Cc1nc(O)c[nH]1 | 0.131 | 0.142 |
| C#CC1=NCC(=S)N1 | C#Cc1nc(S)c[nH]1 | -0.190 | -0.232 |
| C#Cc1ncc(S)[nH]1 | C#Cc1nc(S)c[nH]1 | 0.022 | -0.008 |
| C#CC1=NC(=S)CN1 | C#Cc1nc(S)c[nH]1 | -0.503 | -0.532 |
| C#CC1=NCC(S)=N1 | C#Cc1nc(S)c[nH]1 | -0.512 | -0.547 |
| C#CC1=NC([N+](=O)[O-])C=N1 | C#Cc1nc([N+](=O)[O-])c[nH]1 | -0.969 | -0.953 |
| C#Cc1ncc([N+](=O)[O-])[nH]1 | C#Cc1nc([N+](=O)[O-])c[nH]1 | -0.006 | -0.012 |
| C#CC1=NC(=[N+]([O-])O)C=N1 | C#Cc1nc([N+](=O)[O-])c[nH]1 | -0.747 | -0.762 |
| C=Cc1cnc(-c2ccccc2)[nH]1 | C=Cc1c[nH]c(-c2ccccc2)n1 | 0.001 | 0.008 |
| CC=C1C=NC(c2ccccc2)=N1 | C=Cc1c[nH]c(-c2ccccc2)n1 | -0.344 | -0.333 |
| CC=C1C=NC(Br)=N1 | C=Cc1c[nH]c(Br)n1 | -0.377 | -0.365 |
| C=Cc1cnc(Br)[nH]1 | C=Cc1c[nH]c(Br)n1 | -0.011 | -0.003 |
| C=Cc1cnc(C#N)[nH]1 | C=Cc1c[nH]c(C#N)n1 | -0.009 | 0.000 |
| CC=C1C=NC(C#N)=N1 | C=Cc1c[nH]c(C#N)n1 | -0.493 | -0.479 |
| C=Cc1cnc(C(=O)OC)[nH]1 | C=Cc1c[nH]c(C(=O)OC)n1 | -0.010 | -0.005 |
| C=CC1=NC(C(=O)OC)N=C1 | C=Cc1c[nH]c(C(=O)OC)n1 | -0.927 | -0.921 |
| CC=C1C=NC(C(=O)OC)=N1 | C=Cc1c[nH]c(C(=O)OC)n1 | -0.781 | -0.751 |
| C=CC1=NC(=C(O)OC)N=C1 | C=Cc1c[nH]c(C(=O)OC)n1 | -0.986 | -1.002 |
| CC=C1C=NC(C(C)=O)=N1 | C=Cc1c[nH]c(C(C)=O)n1 | -0.756 | -0.744 |
| C=CC1=NC(=C(C)O)N=C1 | C=Cc1c[nH]c(C(C)=O)n1 | -0.627 | -0.655 |
| C=Cc1c[nH]c(C(=C)O)n1 | C=Cc1c[nH]c(C(C)=O)n1 | -0.512 | -0.549 |
| C=Cc1cnc(C(C)=O)[nH]1 | C=Cc1c[nH]c(C(C)=O)n1 | -0.004 | 0.002 |
| C=CC1=CNC(=C(C)C)N1 | C=Cc1c[nH]c(C(C)C)n1 | -1.124 | -1.061 |
| CC=C1C=NC(C(C)C)=N1 | C=Cc1c[nH]c(C(C)C)n1 | -0.370 | -0.360 |
| C=Cc1cnc(C(C)C)[nH]1 | C=Cc1c[nH]c(C(C)C)n1 | -0.008 | -0.004 |